# Electron affinities of radicals (calculated, isolated molecules, 298.15 K, ±0.5 kcal/mol)

radical: anion | electron affinity (kcal/mol)
- NC[N]S(=O)(=O)CC(N)=O: NC[N-]S(=O)(=O)CC(N)=O | 84.7
- NCNS(=O)(=O)[CH]C(N)=O: NCNS(=O)(=O)[CH-]C(N)=O | 69.5
- [NH]C(=O)CS(=O)(=O)NCN: [NH-]C(=O)CS(=O)(=O)NCN | 88.3
- NC[N]S(=O)(=O)CC1CC1: NC[N-]S(=O)(=O)CC1CC1 | 71.6
- NCNS(=O)(=O)[CH]C1CC1: NCNS(=O)(=O)[CH-]C1CC1 | 46.7
- NC[N]S(=O)(=O)CC=O: NC[N-]S(=O)(=O)CC=O | 80.4
- NCNS(=O)(=O)[CH]C=O: NCNS(=O)(=O)[CH-]C=O | 73.0
- NC[N]S(=O)(=O)CF: NC[N-]S(=O)(=O)CF | 78.7
- NCNS(=O)(=O)[CH]F: NCNS(=O)(=O)[CH-]F | 49.1
- NC[N]S(=O)(=O)C[N+](=O)[O-]: NC[N-]S(=O)(=O)C[N+](=O)[O-] | 88.0
- NC[N]S(=O)(=O)Cc1ccccc1: NC[N-]S(=O)(=O)Cc1ccccc1 | 73.1
- NCNS(=O)(=O)[CH]c1ccccc1: NCNS(=O)(=O)[CH-]c1ccccc1 | 51.7